## Calculated bonds broken and formed (isolated molecules, 298.15 K, bond dissociation enthalpies in kJ/mol, ±2 kJ/mol)

C#CCNC(=O)OCS + [H][H] -> O=COCS + C#CCN: ΔH 23.0 kJ/mol
  broken: C-N in C#CCNC(=O)OCS 428.4, H-H in [H][H] 435.4
  formed: C-H in O=COCS 416.7, N-H in C#CCN 424.1

C#CCOC(=O)NCO + OO -> O=C(O)NCO + C#CCOO: ΔH -21.6 kJ/mol
  broken: C-O in C#CCOC(=O)NCO 421.5, O-O in OO 209.5
  formed: C-O in O=C(O)NCO 462.7, O-O in C#CCOO 189.9

C#CCOC(=O)NCS + CCl -> C + C#CC(Cl)OC(=O)NCS: ΔH -11.9 kJ/mol
  broken: H-C in C#CCOC(=O)NCS 365.0, C-Cl in CCl 349.7
  formed: H-C in C 438.0, C-Cl in C#CC(Cl)OC(=O)NCS 288.6